## Proton affinities (calculated, isolated molecules, 298.15 K, machine-learned potential, ±0.5 kcal/mol)

### C=C(C)COOC

| ion formed | atom | proton affinity (kcal/mol) |
| --- | --- | --- |
| C=C(C)CO[OH+]C | O | 188.3 |
| C=C(C)C[OH+]OC | O | 187.5 |

### COC(=O)c1csc(Cc2ccccc2)n1

| ion formed | atom | proton affinity (kcal/mol) |
| --- | --- | --- |
| COC(=O)c1csc(Cc2ccccc2)[nH+]1 | N | 226.9 |
| COC(=[OH+])c1csc(Cc2ccccc2)n1 | O | 213.8 |
| C[OH+]C(=O)c1csc(Cc2ccccc2)n1 | O | 195.7 |